Isomers (computed, gas phase, 298.15 K, ±1 kJ/mol):

C10H15B2N3O8S

isomer: enthalpy above the lowest of these (kJ/mol)
C[C@@H]1C[C@@H](C(=O)O)[C@@](B(O)O)(C(=O)N(B(O)O)c2ncns2)CO1: 0.0
C[C@@H]1C[C@H](C(=O)O)[C@@](B(O)O)(C(=O)N(B(O)O)c2ncns2)CO1: 36.7
C[C@@H]1C[C@@H](C(=O)O)[C@](B(O)O)(C(=O)N(B(O)O)c2ncns2)CO1: 47.6
C[C@@H]1C[C@H](C(=O)O)[C@](B(O)O)(C(=O)N(B(O)O)c2ncns2)CO1: 52.8

C7H13F2NO

COCCN(C)/C=C/C(F)F: 0.0
COCCN(C)/C=C\C(F)F: 18.5

C7H9NO2

CC#C[C@@H]1N[C@H]1OC(C)=O: 0.0
CC#C[C@@H]1N[C@@H]1OC(C)=O: 1.1

C9H13BF3NO3S2

NC(=O)[C@@H]1[C@@H](F)[C@@H]2SCSC[C@H]2[C@H]1B(O)OC(F)F: 0.0
NC(=O)[C@@H]1[C@@H](F)[C@H]2SCSC[C@@H]2[C@@H]1B(O)OC(F)F: 7.2
NC(=O)[C@@H]1[C@H](F)[C@@H]2SCSC[C@@H]2[C@H]1B(O)OC(F)F: 14.3